Calculated bond dissociation enthalpy by substituent (isolated molecules, 298.15 K, ±0.02 eV)

| substituent | molecule | product | bond dissociation enthalpy (eV) |
| --- | --- | --- | --- |
| 4-methoxyphenyl | COc1ccc(CCC(Br)c2cccs2)cc1 | COc1ccc(CC[C](Br)c2cccs2)cc1 + [H] | 3.618 |
| propargyl | C#CCCCC(Br)c1cccs1 | C#CCCC[C](Br)c1cccs1 + [H] | 3.644 |
| H | CCC(Br)c1cccs1 | CC[C](Br)c1cccs1 + [H] | 3.657 |
| trimethylsilyl | C[Si](C)(C)CCC(Br)c1cccs1 | C[Si](C)(C)CC[C](Br)c1cccs1 + [H] | 3.669 |
| vinyl | C=CCCC(Br)c1cccs1 | C=CCC[C](Br)c1cccs1 + [H] | 3.678 |
| acetyl | CC(=O)CCC(Br)c1cccs1 | CC(=O)CC[C](Br)c1cccs1 + [H] | 3.686 |
| methylthio | CSCCC(Br)c1cccs1 | CSCC[C](Br)c1cccs1 + [H] | 3.705 |

| substituent | molecule | product | bond dissociation enthalpy (eV) |
| --- | --- | --- | --- |
| vinyl | C=CCOC(=O)c1cccc(C(C)(C)C)c1 | [CH2]C=C + CC(C)(C)c1cccc(C([O])=O)c1 | 3.190 |
| methoxycarbonyl | COC(=O)COC(=O)c1cccc(C(C)(C)C)c1 | [CH2]C(=O)OC + CC(C)(C)c1cccc(C([O])=O)c1 | 3.584 |
| carbamoyl | CC(C)(C)c1cccc(C(=O)OCC(N)=O)c1 | CC(C)(C)c1cccc(C([O])=O)c1 + [CH2]C(N)=O | 3.658 |
| cyclopropyl | CC(C)(C)c1cccc(C(=O)OCC2CC2)c1 | CC(C)(C)c1cccc(C([O])=O)c1 + [CH2]C1CC1 | 3.760 |
| trifluoromethyl | CC(C)(C)c1cccc(C(=O)OCC(F)(F)F)c1 | CC(C)(C)c1cccc(C([O])=O)c1 + [CH2]C(F)(F)F | 3.806 |
| methylsulfonyl | CC(C)(C)c1cccc(C(=O)OCS(C)(=O)=O)c1 | CC(C)(C)c1cccc(C([O])=O)c1 + [CH2]S(C)(=O)=O | 3.808 |
| hydroxymethyl | CC(C)(C)c1cccc(C(=O)OCCO)c1 | CC(C)(C)c1cccc(C([O])=O)c1 + [CH2]CO | 3.914 |
| fluoro | CC(C)(C)c1cccc(C(=O)OCF)c1 | CC(C)(C)c1cccc(C([O])=O)c1 + [CH2]F | 4.056 |

| substituent | molecule | product | bond dissociation enthalpy (eV) |
| --- | --- | --- | --- |
| tert-butyl | CC(C)(C)c1ccnc(F)c1 | CC(C)(C)c1[c]cnc(F)c1 + [H] | 4.924 |
| phenyl | Fc1cc(-c2ccccc2)ccn1 | Fc1cc(-c2ccccc2)[c]cn1 + [H] | 4.966 |
| ethyl | CCc1ccnc(F)c1 | CCc1[c]cnc(F)c1 + [H] | 4.970 |
| H | Fc1ccccn1 | Fc1cc[c]cn1 + [H] | 4.976 |
| methoxy | COc1ccnc(F)c1 | COc1[c]cnc(F)c1 + [H] | 4.988 |
| amino | Nc1ccnc(F)c1 | Nc1[c]cnc(F)c1 + [H] | 4.996 |
| hydroxy | Oc1ccnc(F)c1 | Oc1[c]cnc(F)c1 + [H] | 5.002 |
| mercapto | Fc1cc(S)ccn1 | Fc1cc(S)[c]cn1 + [H] | 5.007 |